**Calculated conformers (isolated molecules, atoms numbered as in the SMILES, hydrogens last, ±0.4 kJ/mol)**

N[C@]12COCN[C@H]1C[C@@H](O)CCC[C@H]2O:

conformer: shape | relative energy (kJ/mol)
1: H16-N1-C2-C3 161°; C8-C9-O10-H27 -55°; C13-C14-O15-H35 172°; N1 on C2 axial; C14 on C2 equatorial; C8 on C7 axial; hydrogen bond O15-H···N1 2.10 Å | 0.0
2: H16-N1-C2-C3 161°; C8-C9-O10-H27 -176°; C13-C14-O15-H35 171°; N1 on C2 axial; C14 on C2 equatorial; C8 on C7 axial; hydrogen bond O15-H···N1 2.09 Å | 0.5
3: H16-N1-C2-C3 161°; C8-C9-O10-H27 63°; C13-C14-O15-H35 171°; N1 on C2 axial; C14 on C2 equatorial; C8 on C7 axial; hydrogen bond O15-H···N1 2.09 Å | 2.9
4: H16-N1-C2-C3 33°; C8-C9-O10-H27 -54°; C13-C14-O15-H35 -59°; N1 on C2 axial; C14 on C2 equatorial; C8 on C7 axial; hydrogen bond N1-H···O15 2.16 Å | 9.3
5: H16-N1-C2-C3 32°; C8-C9-O10-H27 -172°; C13-C14-O15-H35 46°; N1 on C2 axial; C14 on C2 equatorial; C8 on C7 axial; hydrogen bond N1-H···O15 2.17 Å | 13.1

N[C@]12COCN[C@H]1C[C@@H](O)CCC[C@@H]2O:

1: H16-N1-C2-C3 163°; C8-C9-O10-H27 68°; C13-C14-O15-H35 -82°; N1 on C2 axial; C14 on C2 equatorial; C8 on C7 axial; hydrogen bond O15-H···N1 2.19 Å | 0.0
2: H16-N1-C2-C3 77°; C8-C9-O10-H27 172°; C13-C14-O15-H35 -49°; N1 on C2 axial; C14 on C2 equatorial; C8 on C7 axial | 5.2
3: H16-N1-C2-C3 73°; C8-C9-O10-H27 -56°; C13-C14-O15-H35 -166°; N1 on C2 axial; C14 on C2 equatorial; C8 on C7 axial; hydrogen bond N1-H···N6 2.22 Å; hydrogen bond O15-H···N1 2.00 Å | 7.9
4: H16-N1-C2-C3 58°; C8-C9-O10-H27 70°; C13-C14-O15-H35 152°; N1 on C2 axial; C14 on C2 equatorial; C8 on C7 axial | 12.7
5: H16-N1-C2-C3 86°; C8-C9-O10-H27 66°; C13-C14-O15-H35 -167°; hydrogen bond N1-H···N6 2.20 Å; hydrogen bond O15-H···N1 1.99 Å | 26.5

CC(C)(C)/C(CC(=O)O)=N/O:

1: C1-C2-C5-C6 -175°; C2-C5-C6-C7 98°; C5-C6-C7-O8 -118°; C6-C7-O9-H23 -1°; C5-N10-O11-H24 -179°; hydrogen bond O9-H···O11 1.82 Å | 0.0
2: C1-C2-C5-C6 -63°; C2-C5-C6-C7 -109°; C5-C6-C7-O8 23°; C6-C7-O9-H23 -178°; C5-N10-O11-H24 -178° | 0.7
3: C1-C2-C5-C6 -61°; C2-C5-C6-C7 -119°; C5-C6-C7-O8 -149°; C6-C7-O9-H23 178°; C5-N10-O11-H24 -178° | 3.0
4: C1-C2-C5-C6 50°; C2-C5-C6-C7 -95°; C5-C6-C7-O8 165°; C6-C7-O9-H23 -178°; C5-N10-O11-H24 180° | 6.2

C#CCOc1nncs1:

1: C2-C3-O4-C5 179°; C3-O4-C5-N6 0° | 0.0
2: C2-C3-O4-C5 -78°; C3-O4-C5-N6 -7° | 1.6
3: C2-C3-O4-C5 -73°; C3-O4-C5-N6 -178° | 16.6
4: C2-C3-O4-C5 -180°; C3-O4-C5-N6 180° | 20.2

OCCC#Cc1cccs1:

1: H11-O1-C2-C3 57°; O1-C2-C3-C4 -61° | 0.0
2: H11-O1-C2-C3 180°; O1-C2-C3-C4 -180° | 4.7
3: H11-O1-C2-C3 171°; O1-C2-C3-C4 -68° | 8.3

CC(=O)CC(O)(O)COc1ccccc1:

1: C1-C2-C4-C5 -123°; C2-C4-C5-O6 -62°; C4-C5-O6-H21 39°; C4-C5-O7-H22 -168°; C4-C5-C8-O9 -57°; hydrogen bond O6-H···O3 1.92 Å | 0.0
2: C1-C2-C4-C5 -132°; C2-C4-C5-O6 62°; C4-C5-O6-H21 -156°; C4-C5-O7-H22 38°; C4-C5-C8-O9 55°; hydrogen bond O7-H···O3 1.88 Å | 0.4
3: C1-C2-C4-C5 -132°; C2-C4-C5-O6 -52°; C4-C5-O6-H21 29°; C4-C5-O7-H22 96°; C4-C5-C8-O9 -51°; hydrogen bond O6-H···O3 1.85 Å | 1.2
4: C1-C2-C4-C5 119°; C2-C4-C5-O6 -57°; C4-C5-O6-H21 -175°; C4-C5-O7-H22 -43°; C4-C5-C8-O9 170°; hydrogen bond O7-H···O3 1.96 Å | 1.7
5: C1-C2-C4-C5 -120°; C2-C4-C5-O6 57°; C4-C5-O6-H21 171°; C4-C5-O7-H22 45°; C4-C5-C8-O9 -164°; hydrogen bond O7-H···O3 1.96 Å | 3.3